Vibrations (computed, gas phase, harmonic)

**N#C/C=C/C=C/OC(F)(F)F, C6H4F3NO**

Harmonic vibrations (cm^-1): 35, 50, 64, 112, 161, 201, 240, 314, 322, 436, 445, 492, 504, 575, 626, 650, 708, 808, 860, 910, 931, 1000, 1011, 1164, 1187, 1221, 1237, 1274, 1322, 1327, 1344, 1378, 1658, 1717, 2272, 3173, 3193, 3196, 3210
Zero-point energy: 247.2 kJ/mol
Entropy at 298.15 K (vibrations below 60 cm^-1 counted as 60): 432.6 J/(mol K)
Rotational constants (GHz): 4.398, 0.322, 0.316

**N#C/C=C\C=C/OC(F)(F)F, C6H4F3NO**

Harmonic vibrations (cm^-1): 22, 42, 79, 104, 129, 217, 264, 343, 398, 445, 447, 550, 589, 628, 628, 689, 760, 773, 796, 897, 936, 940, 998, 1071, 1152, 1222, 1237, 1265, 1283, 1324, 1387, 1467, 1630, 1711, 2270, 3198, 3205, 3220, 3232
Zero-point energy: 248.5 kJ/mol
Entropy at 298.15 K (vibrations below 60 cm^-1 counted as 60): 427.5 J/(mol K)
Rotational constants (GHz): 3.562, 0.396, 0.380